**Reaction enthalpies from bond strengths (computed, gas phase, 298.15 K, bond dissociation enthalpies in kJ/mol, ±2 kJ/mol)**

CC(=O)c1ccnc(C(C)C)c1 + water (O) → CC(=O)c1ccnc(O)c1 + propane (CCC)
Broken: C-C in CC(=O)c1ccnc(C(C)C)c1 412, O-H in water (O) 496
Formed: C-O in CC(=O)c1ccnc(O)c1 482, C-H in propane (CCC) 412
ΔH = 908 - 894 = 14 kJ/mol